A relaxed molecule, calculated positions (nm). Atoms in no particular order

atom x y z
H1 -0.0924 0.3173 0.1325
H2 0.0399 -0.2093 0.0588
O3 -0.2572 0.1186 0.2562
H4 -0.1012 0.3069 0.3105
C5 -0.0846 0.0100 0.1337
H6 0.0255 0.0720 -0.2650
C7 0.0618 -0.1788 -0.0425
Cl8 0.1064 0.2342 0.2251
N9 0.1625 -0.2362 -0.2529
C10 -0.0702 0.2564 0.2197
C11 0.0226 -0.0549 -0.0920
O12 -0.0887 0.1503 -0.0587
C13 0.1244 -0.1167 -0.2993
H14 -0.1551 -0.0731 0.1359
C15 0.0548 -0.0235 -0.2238
H16 0.1623 -0.3625 -0.0910
C17 -0.1468 0.1260 0.2078
C18 -0.0526 0.0451 -0.0102
C19 0.1309 -0.2654 -0.1268
H20 0.1511 -0.0950 -0.4018
H21 0.0069 -0.0213 0.1842

Bonds of each atom but hydrogen, with their lengths:
O3: C17 0.1208
C5: H14 0.1090, C17 0.1510, C18 0.1515, H21 0.1091
C7: H2 0.1080, C11 0.1391, C19 0.1392
Cl8: C10 0.1781
N9: C13 0.1337, C19 0.1332
C10: H1 0.1087, H4 0.1084, Cl8 0.1781, C17 0.1517
C11: C7 0.1391, C15 0.1393, C18 0.1495
O12: C18 0.1213
C13: N9 0.1337, C15 0.1387, H20 0.1081
C15: H6 0.1081, C11 0.1393, C13 0.1387
C17: O3 0.1208, C5 0.1510, C10 0.1517
C18: C5 0.1515, C11 0.1495, O12 0.1213
C19: C7 0.1392, N9 0.1332, H16 0.1081

Double bonds: O3=C17, O12=C18
Aromatic bonds: C7:C11, C7:C19, N9:C13, N9:C19, C11:C15, C13:C15

SMILES: O=C(CCl)CC(=O)c1ccncc1

Atoms in the order of the SMILES: O3, C17, C10, Cl8, C5, C18, O12, C11, C7, C19, N9, C13, C15